Geometry and vibrations of C=CC[C@@H]1COC(=O)[C@H]1c1ccccc1, C13H14O2 (calculated, isolated molecules, Å, at the energy minimum)

Harmonic vibrations (cm^-1): 29, 46, 64, 76, 90, 142, 174, 193, 241, 289, 355, 387, 409, 419, 471, 514, 575, 595, 628, 660, 697, 709, 719, 767, 855, 860, 883, 903, 935, 942, 942, 958, 986, 1006, 1019, 1020, 1042, 1051, 1070, 1101, 1115, 1123, 1148, 1174, 1177, 1203, 1216, 1226, 1239, 1285, 1305, 1314, 1329, 1345, 1359, 1373, 1387, 1415, 1461, 1489, 1490, 1526, 1536, 1634, 1656, 1695, 1849, 3016, 3021, 3034, 3045, 3071, 3140, 3142, 3147, 3171, 3175, 3188, 3198, 3209, 3237
Zero-point energy: 632 kJ/mol
Entropy at 298.15 K (vibrations below 60 cm^-1 counted as 60): 486.5 J/(mol K)
Rotational constants (GHz): 0.859, 0.424, 0.318

29
C13H14O2
H 0.452 0.885 -2.514
C 2.600 -2.084 -1.298
H -2.550 2.008 0.576
O -2.057 -0.600 -2.663
H 0.725 -0.013 1.717
C -0.848 0.619 0.419
C -2.331 0.963 0.380
H -2.900 0.341 1.075
C 1.330 -1.878 -0.767
C 2.323 -0.142 -2.690
H -1.743 0.685 4.137
C -0.406 1.491 2.723
C -1.901 -0.203 -1.547
H -0.879 -0.528 2.233
H 3.193 -2.923 -0.964
C 3.099 -1.214 -2.259
C 1.057 0.061 -2.158
H -1.124 -1.459 -0.046
C -0.316 0.308 1.810
H -0.282 1.450 -0.013
H 4.083 -1.373 -2.676
H 0.174 2.364 2.439
O -2.758 0.670 -0.960
C -1.154 1.538 3.824
H 0.941 -2.560 -0.022
H 2.702 0.531 -3.446
C -0.790 -0.553 -0.564
H -1.192 2.422 4.443
C 0.549 -0.804 -1.188